Calculated forces (±0.009 eV/Å), one bond to hydrogen stretched or pressed. Atoms in the order of the SMILES, hydrogens last

molecule	bond	relaxed length (Å)	length (Å)	force on H, away from its neighbour (eV/Å)	energy above the relaxed shape (eV)
CC(C)(C)CS(C)(=O)=O	C7–H21	1.086	1.413	-4.648	1.025
C/C(Br)=C/c1ccc(N)cc1	C4–H15	1.087	1.305	-4.013	0.537